Acidities, calculated (isolated molecules, 298.15 K, ±0.02 eV)

C#CN1CCN(O)CC1:

| ion formed | atom | deprotonation enthalpy (eV) |
| --- | --- | --- |
| C#CN1CCN([O-])CC1 | O | 15.983 |
| [C-]#CN1CCN(O)CC1 | C | 16.441 |

CC(=O)CC#CCCO:

| ion formed | atom | deprotonation enthalpy (eV) |
| --- | --- | --- |
| CC(=O)[CH-]C#CCCO | C | 14.953 |
| [CH2-]C(=O)CC#CCCO | C | 15.380 |
| CC(=O)CC#CCC[O-] | O | 15.841 |